Computed positions (Å), displacements from the relaxed shape (Å), forces (eV/Å, ±0.009) and work on the way back, half of force times distance (eV), distorted molecules. Atoms in the order of the SMILES, hydrogens last

COC[C@H]1N[C@H]1C:

atom x y z dx dy dz Fx Fy Fz work
C1 1.967 -1.654 1.081 0.000 0.000 0.000 -0.007 0.014 0.014 0.000
O2 0.650 -1.187 0.908 0.000 0.000 0.000 -0.010 -0.158 -0.030 0.000
C3 0.620 0.215 0.752 0.000 0.000 0.000 -1.379 -1.334 -2.647 0.000
C4 -0.807 0.645 0.632 0.000 0.000 0.000 -0.025 -0.031 -0.071 0.000
N5 -1.031 1.897 -0.109 0.000 0.000 0.000 -0.002 0.031 0.006 0.000
C6 -1.537 0.625 -0.654 0.000 0.000 0.000 0.010 -0.008 0.006 0.000
C7 -0.933 0.147 -1.941 0.000 0.000 0.000 -0.040 0.001 -0.015 0.000
H8 1.920 -2.734 1.180 0.000 0.000 0.000 0.002 0.003 0.007 0.000
H9 2.593 -1.398 0.221 0.000 0.000 0.000 -0.003 -0.002 -0.008 0.000
H10 2.423 -1.229 1.981 0.000 0.000 0.000 0.007 -0.009 -0.001 0.000
H11 1.048 0.663 1.550 -0.037 -0.038 -0.069 1.474 1.529 2.791 0.153
H12 1.183 0.521 -0.135 0.000 0.000 0.000 -0.046 -0.032 -0.068 0.000
H13 -1.401 0.479 1.523 0.000 0.000 0.000 0.001 0.002 0.005 0.000
H14 -1.783 2.422 0.320 0.000 0.000 0.000 -0.003 -0.004 -0.004 0.000
H15 -2.604 0.462 -0.564 0.000 0.000 0.000 -0.017 0.002 -0.003 0.000
H16 0.122 0.400 -1.994 0.000 0.000 0.000 0.022 0.004 0.001 0.000
H17 -1.431 0.618 -2.789 0.000 0.000 0.000 0.011 -0.008 0.019 0.000
H18 -1.038 -0.933 -2.034 0.000 0.000 0.000 0.001 0.000 -0.002 0.000

Sum of the work: 0.153 eV. Energy above the relaxed shape: 0.140 eV

COC(=O)/C=C(\C)[C@H]1CO1:

atom x y z dx dy dz Fx Fy Fz work
C1 -0.256 0.729 3.731 0.050 -0.029 0.038 -3.767 8.455 -2.113 0.257
O2 0.178 1.137 2.400 0.017 0.137 0.036 -1.037 -2.978 -1.791 0.245
C3 -0.168 0.135 1.464 -0.019 0.105 -0.018 -0.951 -5.192 3.671 0.297
O4 -0.769 -1.000 1.882 -0.004 -0.035 0.092 2.706 6.024 -2.219 0.213
C5 0.447 0.309 0.141 0.088 -0.062 -0.004 0.312 6.919 4.891 0.211
C6 0.308 -0.369 -0.893 0.039 0.081 0.018 -2.255 -6.911 -4.986 0.369
C7 -0.366 -1.819 -0.875 -0.034 0.005 0.038 2.828 3.344 -5.702 0.148
C8 0.734 0.004 -2.271 -0.039 -0.007 -0.041 0.782 -0.971 2.539 0.064
C9 0.031 1.026 -2.946 -0.010 0.004 0.059 0.912 0.295 -3.459 0.106
O10 1.304 1.268 -2.316 0.043 -0.073 0.019 -0.017 1.208 -0.672 0.051
H11 -1.366 0.736 3.751 0.024 0.062 0.047 0.687 -0.614 -0.112 0.013
H12 0.130 -0.070 4.086 0.006 0.091 0.001 2.810 -5.291 2.039 0.231
H13 -0.024 1.694 4.261 -0.043 0.081 -0.014 0.229 -1.385 0.115 0.062
H14 0.827 1.371 0.009 0.001 0.034 -0.021 -0.032 -1.400 0.265 0.027
H15 -0.008 -2.335 -0.117 0.004 0.065 -0.067 1.573 -2.612 3.325 0.193
H16 -1.372 -1.769 -0.863 0.047 -0.007 -0.002 -3.374 0.368 0.383 0.081
H17 -0.109 -2.257 -1.918 -0.045 0.096 -0.092 -0.229 0.238 1.879 0.070
H18 1.249 -0.752 -2.808 -0.103 -0.031 -0.023 0.350 -0.656 -0.469 0.002
H19 -0.817 1.421 -2.490 0.027 -0.041 0.074 -1.153 0.919 0.583 0.013
H20 0.101 1.011 -4.091 0.003 -0.004 -0.005 -0.374 0.241 1.834 0.006

Sum of the work: 2.658 eV. Energy above the relaxed shape: 2.651 eV

FC/C=C/c1ccncc1:

atom x y z dx dy dz Fx Fy Fz work
F1 2.002 2.932 1.063 0.001 -0.009 -0.048 -0.400 0.512 0.228 0.008
C2 1.573 2.919 -0.249 -0.044 0.052 -0.035 2.608 -5.184 0.396 0.199
C3 0.757 1.606 -0.503 -0.073 -0.025 -0.018 2.117 3.259 1.132 0.128
C4 0.532 0.711 0.434 -0.012 -0.002 -0.007 -0.017 0.235 -1.018 -0.003
C5 -0.183 -0.475 0.186 0.048 0.036 -0.029 -1.466 -2.785 4.282 0.147
C6 -0.569 -0.896 -1.001 0.076 0.051 0.045 -2.470 -2.386 -3.896 0.242
C7 -1.361 -2.086 -1.206 0.021 0.030 -0.054 0.193 -1.311 4.146 0.130
N8 -1.743 -2.951 -0.136 -0.010 -0.072 -0.025 1.319 3.379 -1.396 0.111
C9 -1.353 -2.432 1.086 -0.022 0.032 -0.005 -0.889 -3.469 1.277 0.049
C10 -0.617 -1.353 1.341 -0.028 -0.045 0.040 2.653 4.380 -2.290 0.181
H11 1.065 3.736 -0.516 0.037 -0.022 -0.077 -2.110 3.241 -0.510 0.055
H12 2.529 2.897 -0.831 0.007 0.006 -0.007 -0.870 -0.104 0.056 0.004
H13 0.459 1.570 -1.496 -0.031 0.046 0.012 -0.803 -0.562 -1.607 0.010
H14 0.867 0.822 1.403 -0.029 -0.053 -0.049 0.819 0.632 1.818 0.073
H15 -0.411 -0.348 -1.916 -0.015 0.049 0.026 0.377 0.220 -0.046 -0.002
H16 -1.661 -2.471 -2.152 0.047 -0.008 -0.028 -0.041 0.163 -0.679 -0.008
H17 -1.526 -3.061 2.025 0.089 0.025 0.095 -0.328 0.524 -1.681 0.088
H18 -0.213 -0.991 2.299 0.082 0.036 -0.005 -0.694 -0.743 -0.211 0.041

Sum of the work: 1.454 eV. Energy above the relaxed shape: 1.467 eV

N=C(Br)CCl:

atom x y z dx dy dz Fx Fy Fz work
N1 1.291 0.538 0.632 -0.001 0.015 -0.160 -3.883 0.319 5.987 0.475
C2 0.538 0.033 -0.137 0.036 -0.115 -0.031 -3.567 -0.894 -2.236 -0.022
Br3 1.026 -0.266 -1.832 0.011 -0.119 0.105 0.990 -0.966 -3.750 0.134
C4 -0.977 -0.124 0.054 -0.025 -0.044 -0.112 2.615 -1.988 5.116 0.275
Cl5 -1.440 -1.977 -0.045 -0.059 -0.187 0.007 0.401 2.254 0.124 0.222
H6 2.135 0.853 0.516 -0.108 0.197 0.059 5.734 1.476 -1.472 0.208
H7 -1.519 0.415 -0.642 0.047 -0.085 -0.125 -1.168 0.854 -1.216 -0.012
H8 -0.982 0.259 1.194 0.171 0.068 -0.002 -1.122 -1.055 -2.553 0.129

Sum of the work: 1.409 eV. Energy above the relaxed shape: 1.517 eV